Electron affinities of radicals, computed (isolated molecules, 298.15 K, ±2 kJ/mol)

radical                     anion                        electron affinity (kJ/mol)
O=S(=O)([CH]Cl)NCC1CC1      O=S(=O)([CH-]Cl)NCC1CC1      226
O=S(=O)(CCl)[N]CC1CC1       O=S(=O)(CCl)[N-]CC1CC1       320
O=S(=O)([CH]Cl)NCCc1ccccc1  O=S(=O)([CH-]Cl)NCCc1ccccc1  223
O=S(=O)(CCl)[N]CCc1ccccc1   O=S(=O)(CCl)[N-]CCc1ccccc1   328
O=S(=O)([CH]Cl)NCS          O=S(=O)([CH-]Cl)NCS          245
O=S(=O)(CCl)[N]CS           O=S(=O)(CCl)[N-]CS           344
O=S(=O)(CCl)NC[S]           O=S(=O)(CCl)NC[S-]           299